**Bond dissociation enthalpy by substituent (computed, gas phase, 298.15 K, machine-learned potential, ±2 kJ/mol)**

substituent,molecule,product,bond dissociation enthalpy (kJ/mol)
4-cyanophenyl,N#Cc1ccc(CSCCc2ccccc2)cc1,[CH2]c1ccc(C#N)cc1 + [S]CCc1ccccc1,265.0
cyano,N#CCSCCc1ccccc1,[CH2]C#N + [S]CCc1ccccc1,279.5
amino,NCSCCc1ccccc1,[CH2]N + [S]CCc1ccccc1,283.1
formyl,O=CCSCCc1ccccc1,[CH2]C=O + [S]CCc1ccccc1,283.4
methylthio,CSCSCCc1ccccc1,[CH2]SC + [S]CCc1ccccc1,286.5
carboxy,O=C(O)CSCCc1ccccc1,[CH2]C(=O)O + [S]CCc1ccccc1,291.4
cyclopropyl,c1ccc(CCSCC2CC2)cc1,[S]CCc1ccccc1 + [CH2]C1CC1,300.9
hydroxy,OCSCCc1ccccc1,[CH2]O + [S]CCc1ccccc1,304.7
aminomethyl,NCCSCCc1ccccc1,[CH2]CN + [S]CCc1ccccc1,315.0
trifluoromethyl,FC(F)(F)CSCCc1ccccc1,[CH2]C(F)(F)F + [S]CCc1ccccc1,316.4
fluoro,FCSCCc1ccccc1,[CH2]F + [S]CCc1ccccc1,317.5
methylsulfonyl,CS(=O)(=O)CSCCc1ccccc1,[CH2]S(C)(=O)=O + [S]CCc1ccccc1,329.1